**Bond strengths, calculated (gas phase, 298.15 K, some bonds left out, ±0.5 kcal/mol)**

**COC(O)C(=O)OCC(F)(F)F**

bond: radicals formed | bond dissociation enthalpy (kcal/mol)
C-O: [CH3] + [O]C(O)C(=O)OCC(F)(F)F | 86.1
C-O: C[O] + O=C([CH]O)OCC(F)(F)F | 75.4
C-O: CO[CH]C(=O)OCC(F)(F)F + [OH] | 89.4
C-C: CO[CH]O + O=[C]OCC(F)(F)F | 89.8
C-O: COC(O)[C]=O + [O]CC(F)(F)F | 101.2
C-C: [CH2]OC(=O)C(O)OC + F[C](F)F | 96.2
C-F: COC(O)C(=O)OC[C](F)F + [F] | 126.7
C-H: [CH2]OC(O)C(=O)OCC(F)(F)F + [H] | 98.1
C-H: CO[C](O)C(=O)OCC(F)(F)F + [H] | 84.3
O-H: COC([O])C(=O)OCC(F)(F)F + [H] | 109.4
C-H: COC(O)C(=O)O[CH]C(F)(F)F + [H] | 100.6

**COC(O)C(=O)OCC(N)=O**

C-O: [CH3] + NC(=O)COC(=O)C([O])O | 86.2
C-O: C[O] + NC(=O)COC(=O)[CH]O | 77.5
C-O: CO[CH]C(=O)OCC(N)=O + [OH] | 91.6
C-C: CO[CH]O + NC(=O)CO[C]=O | 91.0
C-O: COC(O)[C]=O + NC(=O)C[O] | 101.5
C-C: [CH2]OC(=O)C(O)OC + N[C]=O | 87.8
C-N: COC(O)C(=O)OC[C]=O + [NH2] | 102.1
C-H: [CH2]OC(O)C(=O)OCC(N)=O + [H] | 100.6
C-H: CO[C](O)C(=O)OCC(N)=O + [H] | 85.9
O-H: COC([O])C(=O)OCC(N)=O + [H] | 111.1
C-H: COC(O)C(=O)O[CH]C(N)=O + [H] | 95.4
N-H: COC(O)C(=O)OCC([NH])=O + [H] | 116.4

**COC(O)C(=O)OCC1CC1**

C-O: [CH3] + [O]C(O)C(=O)OCC1CC1 | 84.7
C-O: C[O] + O=C([CH]O)OCC1CC1 | 75.9
C-O: CO[CH]C(=O)OCC1CC1 + [OH] | 91.0
C-C: CO[CH]O + O=[C]OCC1CC1 | 88.6
C-O: COC(O)[C]=O + [O]CC1CC1 | 102.1
C-C: [CH2]OC(=O)C(O)OC + [CH]1CC1 | 99.6
C-H: [CH2]OC(O)C(=O)OCC1CC1 + [H] | 97.6
C-H: CO[C](O)C(=O)OCC1CC1 + [H] | 85.7
O-H: COC([O])C(=O)OCC1CC1 + [H] | 108.4
C-H: COC(O)C(=O)O[CH]C1CC1 + [H] | 96.5
C-H: COC(O)C(=O)OC[C]1CC1 + [H] | 107.8
C-H: COC(O)C(=O)OCC1[CH]C1 + [H] | 109.4